**Electron affinities of radicals (computed, isolated molecules, 298.15 K, machine-learned potential, ±2 kJ/mol)**

radical,anion,electron affinity (kJ/mol)
CC(C)[CH]C(=O)c1cccc(CO)c1,CC(C)[CH-]C(=O)c1cccc(CO)c1,207
N#C[CH]C1=NOCC1,N#C[CH-]C1=NOCC1,210
CS(=O)(=O)[CH]Cc1cccc(C=O)c1,CS(=O)(=O)[CH-]Cc1cccc(C=O)c1,230
CC(C)CC(=O)c1cccc(C[O])c1,CC(C)CC(=O)c1cccc(C[O-])c1,237
[CH2]S(=O)(=O)CCc1cccc(C=O)c1,[CH2-]S(=O)(=O)CCc1cccc(C=O)c1,240
CC(C)(C)c1cccc(S(=O)(=O)[N]C[N+](=O)[O-])c1,CC(C)(C)c1cccc(S(=O)(=O)[N-]C[N+](=O)[O-])c1,383